**Conformers (calculated, isolated molecules, atoms numbered as in the SMILES, hydrogens last, ±0.004 eV)**

FC/N=C/C1CC1:

conformer: shape | relative energy (eV)
- 1: F1-C2-N3-C4 0°; N3-C4-C5-C6 -146° | 0.000
- 2: F1-C2-N3-C4 -1°; N3-C4-C5-C6 34° | 0.015
- 3: F1-C2-N3-C4 -125°; N3-C4-C5-C6 -145° | 0.129

FC/N=C\C1CC1:

- 1: F1-C2-N3-C4 -1°; N3-C4-C5-C6 -147° | 0.000
- 2: F1-C2-N3-C4 -179°; N3-C4-C5-C6 -144° | 0.030

C=C(O)CC:

- 1: C1-C2-O3-H8 0°; C1-C2-C4-C5 0° | 0.000
- 2: C1-C2-O3-H8 179°; C1-C2-C4-C5 0° | 0.068

N#C/C=C/C=C/C=C/c1ccc(C(F)(F)F)cc1:

- 1: C3-C4-C5-C6 180°; C5-C6-C7-C8 -179°; C7-C8-C9-C10 -176°; C11-C12-C13-F14 -75° | 0.000
- 2: C3-C4-C5-C6 180°; C5-C6-C7-C8 -25°; C7-C8-C9-C10 -15°; C11-C12-C13-F14 15° | 0.144
- 3: C3-C4-C5-C6 -28°; C5-C6-C7-C8 -29°; C7-C8-C9-C10 168°; C11-C12-C13-F14 -84° | 0.282

N#C/C=C/C=C/C=C\c1ccc(C(F)(F)F)cc1:

- 1: C3-C4-C5-C6 180°; C5-C6-C7-C8 176°; C7-C8-C9-C10 140°; C11-C12-C13-F14 132° | 0.000
- 2: C3-C4-C5-C6 -22°; C5-C6-C7-C8 -176°; C7-C8-C9-C10 -140°; C11-C12-C13-F14 -156° | 0.139
- 3: C3-C4-C5-C6 -21°; C5-C6-C7-C8 -177°; C7-C8-C9-C10 43°; C11-C12-C13-F14 -125° | 0.140
- 4: C3-C4-C5-C6 178°; C5-C6-C7-C8 35°; C7-C8-C9-C10 -136°; C11-C12-C13-F14 -25° | 0.162
- 5: C3-C4-C5-C6 179°; C5-C6-C7-C8 35°; C7-C8-C9-C10 43°; C11-C12-C13-F14 -59° | 0.162

N#C/C=C/C=C\C=C/c1ccc(C(F)(F)F)cc1:

- 1: C3-C4-C5-C6 179°; C5-C6-C7-C8 173°; C7-C8-C9-C10 -42°; C11-C12-C13-F14 -108° | 0.000
- 2: C3-C4-C5-C6 168°; C5-C6-C7-C8 -49°; C7-C8-C9-C10 136°; C11-C12-C13-F14 22° | 0.097
- 3: C3-C4-C5-C6 -169°; C5-C6-C7-C8 49°; C7-C8-C9-C10 -137°; C11-C12-C13-F14 16° | 0.098